Geometry of C1CC[C@]23CSC[C@@H]2C[C@H]3C1, C10H16S, calculated (gas phase, Å, at the energy minimum)

27
C1CC[C@]23CSC[C@@H]2C[C@H]3C1
C 0.75 -1.93 -0.96
C -0.30 -2.15 0.17
C -0.65 -0.89 1.05
C 0.06 0.26 0.35
C 1.44 0.37 0.98
S 1.07 1.53 2.40
C -0.49 2.26 1.66
C -0.31 1.75 0.26
C -1.02 1.58 -1.11
C -0.46 0.12 -1.12
C 0.45 -0.75 -1.94
H 1.72 -1.75 -0.50
H 0.84 -2.86 -1.51
H 0.08 -2.94 0.81
H -1.21 -2.54 -0.27
H -1.73 -0.75 1.08
H -0.31 -1.02 2.08
H 1.82 -0.55 1.42
H 2.20 0.82 0.33
H -0.44 3.34 1.78
H -1.36 1.86 2.18
H 0.63 2.21 -0.06
H -2.11 1.58 -1.12
H -0.67 2.29 -1.86
H -1.36 -0.48 -1.02
H 1.38 -0.26 -2.23
H -0.03 -1.10 -2.86

Rotational constants (GHz): 1.656, 0.831, 0.688